**Electron affinities of radicals, computed (isolated molecules, 298.15 K, ±2 kJ/mol)**

radical: anion, electron affinity (kJ/mol)
[NH]CC(Cl)CF: [NH-]CC(Cl)CF, 140.2
[NH]c1ccc(C2=CCC2)cc1: [NH-]c1ccc(C2=CCC2)cc1, 176.0